## Conformers of CC(=O)O[C@@H]1CC[C@@H](CCl)CC1, computed (gas phase, atoms numbered as in the SMILES, hydrogens last, from a machine-learned potential, ±0.4 kJ/mol)

conformer	shape	energy above the lowest (kJ/mol)
1	C1-C2-O4-C5 -179°; C2-O4-C5-C6 -157°; C7-C8-C9-Cl10 -64°; O4 on C5 equatorial; C9 on C8 equatorial	0.00
2	C1-C2-O4-C5 178°; C2-O4-C5-C6 -83°; C7-C8-C9-Cl10 -64°; O4 on C5 equatorial; C9 on C8 equatorial	0.74
3	C1-C2-O4-C5 179°; C2-O4-C5-C6 -81°; C7-C8-C9-Cl10 63°; O4 on C5 equatorial; C9 on C8 equatorial	1.63
4	C1-C2-O4-C5 179°; C2-O4-C5-C6 64°; C7-C8-C9-Cl10 -174°; O4 on C5 equatorial; C9 on C8 equatorial	11.48
5	C1-C2-O4-C5 -180°; C2-O4-C5-C6 -159°; C7-C8-C9-Cl10 -67°	23.64